Bond dissociation enthalpy by substituent, calculated (gas phase, 298.15 K, ±2 kJ/mol)

substituent: molecule | product | bond dissociation enthalpy (kJ/mol)
H: O=C(CCl)c1ccccc1 | O=C(CCl)c1[c]cccc1 + [H] | 469
aminomethyl: NCc1cccc(C(=O)CCl)c1 | NCc1cc[c]c(C(=O)CCl)c1 + [H] | 470
mercapto: O=C(CCl)c1cccc(S)c1 | O=C(CCl)c1[c]ccc(S)c1 + [H] | 472
methoxy: COc1cccc(C(=O)CCl)c1 | COc1cc[c]c(C(=O)CCl)c1 + [H] | 472
nitro: O=C(CCl)c1cccc([N+](=O)[O-])c1 | O=C(CCl)c1[c]ccc([N+](=O)[O-])c1 + [H] | 474